## Computed reaction energies (isolated molecules, 298.15 K, ±4 kJ/mol)

reaction	type	ΔH (kJ/mol)
CC(=O)Oc1ccc2cc(Cl)cc(C(=O)O)c2c1 + Cl -> CC(=O)Oc1ccc2cccc(C(=O)O)c2c1 + ClCl	reverse of the chlorination of the aromatic ring	119.9
O=C(CCl)Oc1ccc2cccc(C(=O)O)c2c1 + Cl -> CC(=O)Oc1ccc2cccc(C(=O)O)c2c1 + ClCl	reverse of the chlorination of a saturated carbon	95.1
COC(=O)c1cccc2ccc(OC(C)=O)cc12 + O -> CC(=O)Oc1ccc2cccc(C(=O)O)c2c1 + CO	reverse of the esterification with methanol	20.2
CC(=O)Oc1ccc2cc([N+](=O)[O-])cc(C(=O)O)c2c1 + O -> CC(=O)Oc1ccc2cccc(C(=O)O)c2c1 + O[N+](=O)[O-]	reverse of the nitration of the aromatic ring with nitric acid	123.6
CC(=O)Oc1ccc2cccc(C)c2c1 + O=CO -> CC(=O)Oc1ccc2cccc(C(=O)O)c2c1 + C	reverse of the exchange of groups with methane	-31.4
CC(=O)O + O=C(O)c1cccc2ccc(O)cc12 -> CC(=O)Oc1ccc2cccc(C(=O)O)c2c1 + O	reverse of the hydrolysis of the C(=O)-O bond	13.5
CC(=O)Oc1ccc2ccccc2c1 + O=C=O -> CC(=O)Oc1ccc2cccc(C(=O)O)c2c1	reverse of the loss of carbon dioxide	26.3
CC(=O)Oc1cc([N+](=O)[O-])c2cccc(C(=O)O)c2c1 + O -> CC(=O)Oc1ccc2cccc(C(=O)O)c2c1 + O[N+](=O)[O-]	reverse of the nitration of the aromatic ring with nitric acid	105.3
CC(=O)Oc1ccc2cccc(C(C)O)c2c1 -> CC(=O)Oc1ccc2cccc(C(C)=O)c2c1 + [H][H]	reverse of the hydrogenation of the C=O bond	57.6
CC(=O)Oc1ccc2cccc(C(C)(O)C#N)c2c1 -> CC(=O)Oc1ccc2cccc(C(C)=O)c2c1 + C#N	reverse of the addition of hydrogen cyanide to the carbonyl group	36.1
CC(=O)Oc1ccc2cc(Cl)cc(C(C)=O)c2c1 + Cl -> CC(=O)Oc1ccc2cccc(C(C)=O)c2c1 + ClCl	reverse of the chlorination of the aromatic ring	121.0
CN=C(C)c1cccc2ccc(OC(C)=O)cc12 + O -> CC(=O)Oc1ccc2cccc(C(C)=O)c2c1 + CN	reverse of the imine formation with methylamine	7.7
CC(=O)Oc1ccc2cccc(C(C)=NO)c2c1 + O -> CC(=O)Oc1ccc2cccc(C(C)=O)c2c1 + NO	reverse of the oxime formation	46.6
CC(=O)Oc1ccc2cc([N+](=O)[O-])cc(C(C)=O)c2c1 + O -> CC(=O)Oc1ccc2cccc(C(C)=O)c2c1 + O[N+](=O)[O-]	reverse of the nitration of the aromatic ring with nitric acid	126.4
CC(=O)Oc1cc([N+](=O)[O-])c2cccc(C(C)=O)c2c1 + O -> CC(=O)Oc1ccc2cccc(C(C)=O)c2c1 + O[N+](=O)[O-]	reverse of the nitration of the aromatic ring with nitric acid	106.4
CC(=O)Oc1ccc2cccc(C(C)(O)O)c2c1 -> CC(=O)Oc1ccc2cccc(C(C)=O)c2c1 + O	reverse of the hydration of the carbonyl group	16.2
CC(=O)Oc1ccc2cc(Cl)cc(C(C)C)c2c1 + Cl -> CC(=O)Oc1ccc2cccc(C(C)C)c2c1 + ClCl	reverse of the chlorination of the aromatic ring	124.8
CC + CCc1cccc2ccc(OC(C)=O)cc12 -> CC(=O)Oc1ccc2cccc(C(C)C)c2c1 + C	reverse of the exchange of groups with methane	-12.7
CC(=O)Oc1ccc2cccc(C(C)C)c2c1Cl + Cl -> CC(=O)Oc1ccc2cccc(C(C)C)c2c1 + ClCl	reverse of the chlorination of the aromatic ring	85.2
CC(=O)Oc1ccc2cccc(C(C)(C)Cl)c2c1 + Cl -> CC(=O)Oc1ccc2cccc(C(C)C)c2c1 + ClCl	reverse of the chlorination of a saturated carbon	121.8
CC(=O)Oc1ccc2ccc([N+](=O)[O-])c(C(C)C)c2c1 + O -> CC(=O)Oc1ccc2cccc(C(C)C)c2c1 + O[N+](=O)[O-]	reverse of the nitration of the aromatic ring with nitric acid	103.3
CC(C)c1cccc2ccc(OC(=O)CCl)cc12 + Cl -> CC(=O)Oc1ccc2cccc(C(C)C)c2c1 + ClCl	reverse of the chlorination of a saturated carbon	95.4
CC(=O)Oc1ccc2c([N+](=O)[O-])ccc(C(C)C)c2c1 + O -> CC(=O)Oc1ccc2cccc(C(C)C)c2c1 + O[N+](=O)[O-]	reverse of the nitration of the aromatic ring with nitric acid	113.7
CC(=O)O + CC(C)c1cccc2ccc(O)cc12 -> CC(=O)Oc1ccc2cccc(C(C)C)c2c1 + O	reverse of the hydrolysis of the C(=O)-O bond	8.3